## Computed enthalpies of isomers (isolated molecules, 298.15 K)

### C6H7BrO (±0.18 kcal/mol)

isomer: enthalpy above the lowest of these (kcal/mol)
C=C[C@@H](C=O)/C=C/Br: 1.1
C=C[C@@H](C=O)/C=C\Br: 0.0

### C8H8O3S (±0.5 kcal/mol)

COC(=O)c1cscc1C(C)=O: 4.3
CC(=O)Oc1ccc(C(C)=O)s1: 4.0
CC(=O)COC(=O)c1ccsc1: 3.1
CC(=O)Oc1cscc1C(C)=O: 2.3
COC(=O)c1ccc(C(C)=O)s1: 0.0

### C12H11N5O (±0.8 kcal/mol)

O/N=C/[C@@H]1C[C@@H]1/N=N/c1ccnc2cccnc12: 69.7
C(=C\[C@@H]1COc2ncnnc2C1)/c1ccnnc1: 45.7
C=C(C(N)=O)c1cc(Nc2ccccc2)nnn1: 14.2
O=C(Nc1cccnc1)N[C@@H]1Cc2cncnc21: 0.0

### C10H11ClFNO (±0.2 kcal/mol)

CO/C(Cc1ccc(Cl)cc1)=N\CF: 3.6
CO/C(Cc1ccc(Cl)cc1)=N/CF: 0.0